**Heats of reaction, computed (isolated molecules, 298.15 K, ±0.6 to 1.1 kcal/mol)**

reaction: heat of reaction (kcal/mol), ΔG (kcal/mol)
C[Si](C)(C)CC=NO + C -> CC=NO + C[Si](C)(C)C: 2.7, 1.7
NCN1CC(c2ccccc2)CC1=O + ClCl -> NCN1CC(c2ccccc2)C(Cl)C1=O + Cl: -26.8, -26.2
C#Cc1c[nH]c(OC)n1 + ClCl -> C#Cc1nc(OC)[nH]c1Cl + Cl: -25.7, -25.4
O=C(O)C=CC1CCC1 + C=CC=C -> O=C(O)C1CC=CCC1C1CCC1: -37.5, -22.2
CN(C[Si](C)(C)C)C(=O)CCN + C -> CC(=O)N(C)C[Si](C)(C)C + CCN: 4.6, 1.6
COC(=O)N1CCN(S)CC1 + ClCl -> COC(=O)N1CCN(S)C(Cl)C1 + Cl: -34.1, -33.2
NCc1c(Cl)cncc1COc1ccc2ccccc2c1 + ClCl -> NCc1c(Cl)cncc1COc1ccc2ccc(Cl)cc2c1 + Cl: -28.5, -28.3
Fc1cccc(F)c1C(F)(F)F + O[N+](=O)[O-] -> O=[N+]([O-])c1ccc(F)c(C(F)(F)F)c1F + O: -20.7, -19.3
COP(=O)(OC)OCC(F)(F)F + C -> CC(F)(F)F + COP(=O)(OC)OC: -0.6, -2.4
CP(C)C=C=CCC(N)=O + Br -> CP(C)CC(Br)=CCC(N)=O: -26.7, -15.2
CC(=O)CNCC=O + O -> CC(=O)CNCC(O)O: -10.9, 1.0